## Calculated conformers (isolated molecules, atoms numbered as in the SMILES, hydrogens last, ±0.4 kJ/mol)

### NC(=O)/C=C/OCc1ccc(Cl)cc1

conformer: shape | relative energy (kJ/mol)
1: H15-N1-C2-O3 -10°; N1-C2-C4-C5 -179°; C4-C5-O6-C7 3°; C5-O6-C7-C8 -73°; O6-C7-C8-C9 -31° | 0.0
2: H15-N1-C2-O3 -3°; N1-C2-C4-C5 179°; C4-C5-O6-C7 -1°; C5-O6-C7-C8 -178°; O6-C7-C8-C9 -126° | 1.6
3: H15-N1-C2-O3 167°; N1-C2-C4-C5 178°; C4-C5-O6-C7 172°; C5-O6-C7-C8 -70°; O6-C7-C8-C9 -61° | 5.0
4: H15-N1-C2-O3 -9°; N1-C2-C4-C5 -179°; C4-C5-O6-C7 -173°; C5-O6-C7-C8 72°; O6-C7-C8-C9 -109° | 5.0
5: H15-N1-C2-O3 3°; N1-C2-C4-C5 -180°; C4-C5-O6-C7 179°; C5-O6-C7-C8 -69°; O6-C7-C8-C9 -53° | 5.1

### NC(=O)/C=C\OCc1ccc(Cl)cc1

1: H15-N1-C2-O3 -9°; N1-C2-C4-C5 -1°; C4-C5-O6-C7 162°; C5-O6-C7-C8 -68°; O6-C7-C8-C9 -33° | 0.0
2: H15-N1-C2-O3 7°; N1-C2-C4-C5 0°; C4-C5-O6-C7 -168°; C5-O6-C7-C8 67°; O6-C7-C8-C9 -149° | 0.0
3: H15-N1-C2-O3 174°; N1-C2-C4-C5 0°; C4-C5-O6-C7 -175°; C5-O6-C7-C8 66°; O6-C7-C8-C9 -139° | 0.4
4: H15-N1-C2-O3 175°; N1-C2-C4-C5 1°; C4-C5-O6-C7 -176°; C5-O6-C7-C8 178°; O6-C7-C8-C9 -60° | 2.3

### C#CC/C=C/OCCN

1: C2-C3-C4-C5 120°; C4-C5-O6-C7 0°; C5-O6-C7-C8 179°; O6-C7-C8-N9 -65°; C7-C8-N9-H19 62° | 0.0
2: C2-C3-C4-C5 120°; C4-C5-O6-C7 0°; C5-O6-C7-C8 -180°; O6-C7-C8-N9 62°; C7-C8-N9-H19 62° | 0.5
3: C2-C3-C4-C5 0°; C4-C5-O6-C7 0°; C5-O6-C7-C8 -180°; O6-C7-C8-N9 -180°; C7-C8-N9-H19 59° | 4.3
4: C2-C3-C4-C5 -119°; C4-C5-O6-C7 0°; C5-O6-C7-C8 -179°; O6-C7-C8-N9 178°; C7-C8-N9-H19 168° | 4.9
5: C2-C3-C4-C5 121°; C4-C5-O6-C7 2°; C5-O6-C7-C8 80°; O6-C7-C8-N9 63°; C7-C8-N9-H19 -177° | 5.9

### C#CC/C=C\OCCN

1: C2-C3-C4-C5 -113°; C4-C5-O6-C7 151°; C5-O6-C7-C8 -72°; O6-C7-C8-N9 -60°; C7-C8-N9-H19 179° | 0.0
2: C2-C3-C4-C5 -115°; C4-C5-O6-C7 159°; C5-O6-C7-C8 -91°; O6-C7-C8-N9 65°; C7-C8-N9-H19 -69° | 0.9
3: C2-C3-C4-C5 131°; C4-C5-O6-C7 -162°; C5-O6-C7-C8 -173°; O6-C7-C8-N9 62°; C7-C8-N9-H19 -55° | 1.4
4: C2-C3-C4-C5 123°; C4-C5-O6-C7 172°; C5-O6-C7-C8 173°; O6-C7-C8-N9 -62°; C7-C8-N9-H19 -62° | 1.7
5: C2-C3-C4-C5 129°; C4-C5-O6-C7 -170°; C5-O6-C7-C8 180°; O6-C7-C8-N9 -62°; C7-C8-N9-H19 55° | 1.7